Conformers (calculated, gas phase, atoms numbered as in the SMILES, hydrogens last, machine-learned potential, ±0.4 kJ/mol)

CP(C)[C@@H]1CC[C@](OCc2c[nH]cn2)(C(F)(F)F)[C@H]1B(O)O

{"conformer": "1", "shape": "C1-P2-C4-C5 -154°; C6-C7-O8-C9 -71°; C7-O8-C9-C10 173°; O8-C9-C10-C11 -128°; C6-C7-C15-F16 -65°; hydrogen bond O21-H···O8 2.02 Å", "energy_above_the_lowest_kj_per_mol": 0.0}
{"conformer": "2", "shape": "C1-P2-C4-C5 40°; C6-C7-O8-C9 -40°; C7-O8-C9-C10 -162°; O8-C9-C10-C11 1°; C6-C7-C15-F16 -173°", "energy_above_the_lowest_kj_per_mol": 0.2}
{"conformer": "3", "shape": "C1-P2-C4-C5 -177°; C6-C7-O8-C9 -173°; C7-O8-C9-C10 -154°; O8-C9-C10-C11 54°; C6-C7-C15-F16 -171°", "energy_above_the_lowest_kj_per_mol": 8.7}
{"conformer": "4", "shape": "C1-P2-C4-C5 65°; C6-C7-O8-C9 -59°; C7-O8-C9-C10 143°; O8-C9-C10-C11 104°; C6-C7-C15-F16 -66°", "energy_above_the_lowest_kj_per_mol": 19.8}

COc1cccc(C(=O)OCC(C)=O)c1

{"conformer": "1", "shape": "C1-O2-C3-C4 -179°; C6-C7-C8-O9 178°; C7-C8-O10-C11 178°; C8-O10-C11-C12 78°; O10-C11-C12-C13 6°", "energy_above_the_lowest_kj_per_mol": 0.0}
{"conformer": "2", "shape": "C1-O2-C3-C4 180°; C6-C7-C8-O9 178°; C7-C8-O10-C11 176°; C8-O10-C11-C12 -72°; O10-C11-C12-C13 171°", "energy_above_the_lowest_kj_per_mol": 0.5}
{"conformer": "3", "shape": "C1-O2-C3-C4 -180°; C6-C7-C8-O9 -2°; C7-C8-O10-C11 178°; C8-O10-C11-C12 80°; O10-C11-C12-C13 3°", "energy_above_the_lowest_kj_per_mol": 1.7}
{"conformer": "4", "shape": "C1-O2-C3-C4 -1°; C6-C7-C8-O9 179°; C7-C8-O10-C11 178°; C8-O10-C11-C12 78°; O10-C11-C12-C13 7°", "energy_above_the_lowest_kj_per_mol": 3.3}
{"conformer": "5", "shape": "C1-O2-C3-C4 -1°; C6-C7-C8-O9 -2°; C7-C8-O10-C11 175°; C8-O10-C11-C12 -72°; O10-C11-C12-C13 174°", "energy_above_the_lowest_kj_per_mol": 3.7}

N=C(Cc1ccc([N+](=O)[O-])cc1)OCB(O)O

{"conformer": "1", "shape": "N1-C2-C3-C4 114°; C2-C3-C4-C5 83°; C6-C7-N8-O9 178°; N1-C2-O13-C14 -11°; C2-O13-C14-B15 77°; hydrogen bond O17-H···N1 1.88 Å", "energy_above_the_lowest_kj_per_mol": 0.0}
{"conformer": "2", "shape": "N1-C2-C3-C4 120°; C2-C3-C4-C5 -73°; C6-C7-N8-O9 1°; N1-C2-O13-C14 -3°; C2-O13-C14-B15 -171°", "energy_above_the_lowest_kj_per_mol": 8.7}
{"conformer": "3", "shape": "N1-C2-C3-C4 -110°; C2-C3-C4-C5 67°; C6-C7-N8-O9 0°; N1-C2-O13-C14 1°; C2-O13-C14-B15 177°", "energy_above_the_lowest_kj_per_mol": 21.2}
{"conformer": "4", "shape": "N1-C2-C3-C4 108°; C2-C3-C4-C5 82°; C6-C7-N8-O9 -180°; N1-C2-O13-C14 -3°; C2-O13-C14-B15 -177°", "energy_above_the_lowest_kj_per_mol": 31.0}

CCc1cccc(C(=O)Nc2c[nH]c(OC)c2)c1C(C)=O

{"conformer": "1", "shape": "C1-C2-C3-C4 -88°; C6-C7-C8-O9 -40°; C7-C8-N10-C11 176°; C8-N10-C11-C12 3°; N13-C14-O15-C16 -180°", "energy_above_the_lowest_kj_per_mol": 0.0}
{"conformer": "2", "shape": "C1-C2-C3-C4 100°; C6-C7-C8-O9 -44°; C7-C8-N10-C11 176°; C8-N10-C11-C12 4°; N13-C14-O15-C16 -179°", "energy_above_the_lowest_kj_per_mol": 2.6}
{"conformer": "3", "shape": "C1-C2-C3-C4 -4°; C6-C7-C8-O9 40°; C7-C8-N10-C11 -177°; C8-N10-C11-C12 -3°; N13-C14-O15-C16 180°", "energy_above_the_lowest_kj_per_mol": 4.4}
{"conformer": "4", "shape": "C1-C2-C3-C4 -102°; C6-C7-C8-O9 -143°; C7-C8-N10-C11 180°; C8-N10-C11-C12 1°; N13-C14-O15-C16 -180°", "energy_above_the_lowest_kj_per_mol": 8.6}

COC(=O)c1nc(C(=O)c2ccccc2)c2nonc2n1

{"conformer": "1", "shape": "C1-O2-C3-O4 -1°; O2-C3-C5-N6 147°; N6-C7-C8-O9 -140°; C7-C8-C10-C11 -172°", "energy_above_the_lowest_kj_per_mol": 0.0}
{"conformer": "2", "shape": "C1-O2-C3-O4 -1°; O2-C3-C5-N6 152°; N6-C7-C8-O9 -139°; C7-C8-C10-C11 4°", "energy_above_the_lowest_kj_per_mol": 0.0}
{"conformer": "3", "shape": "C1-O2-C3-O4 -1°; O2-C3-C5-N6 -35°; N6-C7-C8-O9 -135°; C7-C8-C10-C11 8°", "energy_above_the_lowest_kj_per_mol": 3.6}
{"conformer": "4", "shape": "C1-O2-C3-O4 0°; O2-C3-C5-N6 26°; N6-C7-C8-O9 136°; C7-C8-C10-C11 -8°", "energy_above_the_lowest_kj_per_mol": 3.8}

COc1ccc(/N=C/C2CCCCC2)c(OC(F)(F)F)c1

{"conformer": "1", "shape": "C1-O2-C3-C4 180°; C5-C6-N7-C8 47°; N7-C8-C9-C10 -1°; C6-C15-O16-C17 96°; C15-O16-C17-F18 -55°; C8 on C9 equatorial", "energy_above_the_lowest_kj_per_mol": 0.0}
{"conformer": "2", "shape": "C1-O2-C3-C4 0°; C5-C6-N7-C8 52°; N7-C8-C9-C10 122°; C6-C15-O16-C17 95°; C15-O16-C17-F18 -56°; C8 on C9 equatorial", "energy_above_the_lowest_kj_per_mol": 1.2}
{"conformer": "3", "shape": "C1-O2-C3-C4 0°; C5-C6-N7-C8 -128°; N7-C8-C9-C10 120°; C6-C15-O16-C17 98°; C15-O16-C17-F18 -174°; C8 on C9 equatorial", "energy_above_the_lowest_kj_per_mol": 1.4}
{"conformer": "4", "shape": "C1-O2-C3-C4 -1°; C5-C6-N7-C8 124°; N7-C8-C9-C10 -15°; C6-C15-O16-C17 -101°; C15-O16-C17-F18 -66°; C8 on C9 axial", "energy_above_the_lowest_kj_per_mol": 3.2}
{"conformer": "5", "shape": "C1-O2-C3-C4 -2°; C5-C6-N7-C8 -131°; N7-C8-C9-C10 -136°; C6-C15-O16-C17 98°; C15-O16-C17-F18 65°; C8 on C9 axial", "energy_above_the_lowest_kj_per_mol": 7.9}